Distorted molecules: computed positions (Å), displacements from the relaxed shape (Å), forces (kcal/mol/Å, ±0.2) and work on the way back, half of force times distance (kcal/mol); atoms in the order of the SMILES, hydrogens last

**C[S@@](=O)COP(=O)(O)O**

C1: at (2.222, -0.486, 0.680); moved by (0.007, 0.006, -0.032); force (-6.5, 4.7, 28.8); work (0.5)
S2: at (0.649, -0.912, 1.508); moved by (-0.028, 0.001, -0.014); force (27.5, -7.4, -1.6); work (0.4)
O3: at (0.148, 0.385, 2.044); moved by (0.033, 0.009, 0.010); force (-9.3, 6.4, -1.8); work (0.1)
C4: at (-0.263, -1.286, -0.022); moved by (0.002, 0.019, -0.036); force (-32.0, -18.7, 60.0); work (1.3)
O5: at (-0.258, -0.244, -0.840); moved by (0.002, -0.015, 0.046); force (-10.2, 64.5, -52.6); work (1.7)
P6: at (-1.461, 0.869, -0.787); moved by (-0.019, 0.002, -0.015); force (9.4, -13.6, 28.6); work (0.3)
O7: at (-2.725, 0.219, -0.440); moved by (-0.009, -0.027, 0.002); force (8.8, 9.1, -6.1); work (0.2)
O8: at (-0.863, 1.976, 0.149); moved by (0.003, 0.004, -0.006); force (-11.0, -3.8, -15.2); work (0.0)
O9: at (-1.352, 1.562, -2.175); moved by (0.004, -0.012, -0.003); force (4.0, 4.8, -5.2); work (0.0)
H10: at (2.643, -1.378, 0.248); moved by (0.011, 0.007, -0.002); force (3.7, -7.1, -5.1); work (0.0)
H11: at (2.019, 0.284, -0.059); moved by (-0.004, 0.001, -0.032); force (2.2, 0.6, 1.8); work (0.0)
H12: at (2.860, -0.133, 1.518); moved by (-0.020, -0.005, 0.028); force (-7.6, -2.0, -17.0); work (0.2)
H13: at (0.215, -2.113, -0.469); moved by (0.005, 0.053, -0.016); force (11.0, -26.9, -9.7); work (0.6)
H14: at (-1.284, -1.519, 0.349); moved by (-0.006, 0.029, 0.008); force (10.5, -4.4, -8.0); work (0.1)
H15: at (-0.512, 1.568, 0.969); moved by (-0.020, 0.009, -0.003); force (3.4, -3.8, 5.7); work (0.1)
H16: at (-2.066, 1.316, -2.762); moved by (0.013, 0.026, -0.023); force (-3.9, -2.4, -2.5); work (0.0)

Sum of the work: 5.5 kcal/mol. Energy above the relaxed shape: 5.3 kcal/mol

**CS[C@@H](CC(=O)O)OC(C)=O**

C1: at (-2.068, -2.095, -0.845); moved by (0.119, -0.009, -0.149); force (-148.0, -44.4, 105.6); work (16.5)
S2: at (-1.481, -0.740, -1.586); moved by (0.008, -0.056, 0.007); force (7.8, 63.7, -77.5); work (2.0)
C3: at (-0.018, -0.167, -0.779); moved by (0.001, 0.153, -0.166); force (-42.2, -169.6, 138.7); work (24.5)
C4: at (1.018, 0.106, -1.634); moved by (-0.105, 0.038, -0.107); force (194.0, -201.6, 82.3); work (18.4)
C5: at (2.426, 0.298, -0.923); moved by (0.022, 0.043, -0.164); force (-67.0, -57.7, 192.4); work (17.8)
O6: at (2.725, -0.093, 0.328); moved by (0.086, 0.101, -0.002); force (-34.6, 24.1, -132.3); work (0.1)
O7: at (3.270, 1.006, -1.512); moved by (-0.031, 0.037, -0.046); force (108.2, 21.3, 2.7); work (1.3)
O8: at (-0.206, 0.806, 0.119); moved by (-0.013, -0.001, -0.138); force (-17.8, 41.3, 44.2); work (3.0)
C9: at (-0.754, 0.459, 1.503); moved by (-0.010, -0.101, 0.040); force (121.1, 185.7, -178.6); work (13.6)
C10: at (-0.588, 1.635, 2.143); moved by (0.207, -0.177, -0.140); force (-141.4, 216.9, 151.1); work (44.4)
O11: at (-1.103, -0.527, 1.768); moved by (0.029, -0.003, -0.041); force (-99.6, -272.7, 73.2); work (2.5)
H12: at (-1.456, -2.856, -0.414); moved by (0.002, 0.032, 0.206); force (18.5, -21.2, -23.0); work (2.7)
H13: at (-2.600, -1.824, 0.264); moved by (-0.076, -0.031, -0.027); force (23.6, -6.1, -61.0); work (0.0)
H14: at (-3.131, -2.428, -1.434); moved by (-0.103, 0.001, -0.139); force (78.9, 11.2, 29.5); work (6.1)
H15: at (0.361, -1.235, 0.006); moved by (0.133, -0.041, 0.019); force (-22.1, 56.9, -55.5); work (3.2)
H16: at (1.469, -0.609, -2.308); moved by (0.181, 0.110, -0.044); force (-33.4, -18.0, -16.9); work (3.6)
H17: at (0.923, 0.889, -2.027); moved by (0.034, -0.090, 0.048); force (-36.4, 263.5, -149.6); work (16.1)
H18: at (4.052, 0.869, -0.777); moved by (-0.048, -0.143, 0.149); force (-45.7, 19.3, -53.2); work (4.2)
H19: at (0.258, 2.228, 2.443); moved by (0.043, 0.041, 0.011); force (17.5, -14.5, -18.4); work (0.0)
H20: at (-1.319, 1.713, 3.254); moved by (-0.058, 0.112, 0.016); force (53.8, -22.8, -68.7); work (3.4)
H21: at (-1.493, 2.704, 1.660); moved by (-0.137, 0.128, -0.088); force (64.9, -75.3, 14.8); work (9.9)

Sum of the work: 193.3 kcal/mol. Energy above the relaxed shape: 209.8 kcal/mol